Distorted molecules, calculated positions (Å) and forces (kJ/mol/Å, ±0.9). Atoms in the order of the SMILES, hydrogens last

## Fc1ccc(/C=C/C=N\Cl)cc1

Energy above the relaxed shape: 174.2 kJ/mol

atom x y z Fx Fy Fz
F1 2.198 -3.946 0.155 -57.9 313.4 -35.5
C2 1.708 -2.559 0.059 -285.2 -480.2 154.5
C3 0.271 -2.494 0.281 45.2 -119.4 -85.9
C4 -0.330 -1.236 0.202 294.2 -206.4 13.9
C5 0.424 -0.106 0.018 263.3 -20.7 -60.0
C6 -0.129 1.221 -0.050 709.0 -30.7 -76.0
C7 -1.335 1.519 0.023 -613.2 225.1 -10.1
C8 -1.818 2.859 -0.166 59.8 256.0 61.7
N9 -3.005 3.389 -0.052 274.0 71.9 -73.1
Cl10 -4.204 2.324 0.175 -221.6 -168.3 46.0
C11 1.816 -0.278 -0.195 -35.4 -117.4 111.6
C12 2.523 -1.513 -0.077 -462.4 172.3 -30.5
H13 -0.364 -3.480 0.359 152.0 210.7 -2.6
H14 -1.316 -1.149 0.308 -370.1 13.1 43.7
H15 0.642 2.015 -0.229 -79.6 -61.8 15.2
H16 -2.097 0.820 0.172 -89.8 -118.2 25.3
H17 -1.033 3.662 -0.279 -77.5 -88.3 -7.9
H18 2.440 0.546 -0.278 72.7 163.8 -36.6
H19 3.484 -1.657 -0.232 422.7 -15.0 -53.6

## Cc1cc[nH]c(=O)c1

Energy above the relaxed shape: 563.4 kJ/mol

atom x y z Fx Fy Fz
C1 -0.585 -1.606 1.237 562.9 1259.2 745.1
C2 -0.269 -0.348 0.298 94.8 -414.9 384.2
C3 0.874 -0.777 -0.562 -241.0 112.6 -125.1
C4 1.053 0.171 -1.485 172.4 276.9 -90.8
N5 0.469 1.561 -1.303 698.8 -302.4 -845.9
C6 -0.448 1.776 -0.526 -803.9 842.5 964.9
O7 -0.949 3.027 -0.292 156.9 -382.2 -222.9
C8 -0.821 0.898 0.612 683.9 -417.2 -861.1
H9 -0.827 -2.375 0.899 -513.7 -1097.8 -571.9
H10 -1.083 -1.127 2.091 -116.3 -92.5 -41.9
H11 0.266 -2.070 1.916 -20.8 150.3 -156.3
H12 1.231 -1.836 -0.761 -54.0 158.1 80.7
H13 1.850 0.102 -2.252 -85.3 36.8 29.5
H14 0.682 2.326 -2.123 -78.6 -242.5 291.6
H15 -1.482 0.889 1.298 -456.3 113.3 420.2

## CC(=O)Oc1ccc(-c2ccc(Cl)cc2)[nH]1

Energy above the relaxed shape: 810.3 kJ/mol

atom x y z Fx Fy Fz
C1 1.673 -1.411 -4.621 35.5 -304.7 322.6
C2 1.200 -1.254 -2.991 -141.6 2186.2 -2948.7
O3 1.307 -1.913 -2.261 312.3 -2233.6 2579.3
O4 0.737 -0.001 -3.096 -197.0 191.4 409.0
C5 0.150 0.577 -1.821 113.2 443.3 -1294.3
C6 -0.392 1.816 -1.877 -139.1 -141.6 523.7
C7 -0.851 1.842 -0.380 -29.9 511.8 -376.5
C8 -0.366 0.749 0.189 -308.8 261.8 588.9
C9 -0.500 0.410 1.665 151.2 -162.4 -539.7
C10 0.391 -0.532 2.039 -597.5 235.2 973.9
C11 0.204 -0.887 3.595 345.5 -104.2 -619.5
C12 -0.748 -0.279 4.212 -379.5 279.8 401.8
Cl13 -1.005 -0.757 5.979 19.8 48.1 -125.0
C14 -1.655 0.804 3.734 -20.7 -331.6 -48.3
C15 -1.632 0.839 2.309 -63.4 366.0 377.5
N16 0.187 0.065 -0.732 304.9 -820.6 528.7
H17 0.781 -1.463 -5.176 -87.3 49.3 -88.5
H18 2.447 -0.757 -4.969 -1.1 49.8 1.7
H19 2.040 -2.467 -4.570 13.4 75.4 -51.2
H20 -0.569 2.517 -2.613 -16.5 88.0 -127.6
H21 -1.241 2.830 0.016 32.3 -176.8 -6.6
H22 1.089 -1.009 1.626 525.6 -303.2 -370.2
H23 0.924 -1.602 3.970 -46.0 2.6 40.2
H24 -2.499 1.132 4.454 161.1 -28.7 -153.6
H25 -2.172 1.699 1.884 -15.0 -91.4 -29.1
H26 0.555 -0.843 -0.611 28.6 -89.7 31.6